**Isomers (computed, gas phase, 298.15 K)**

C3H5BrN2O3 (±1.7 kJ/mol):

isomer: enthalpy above the lowest of these (kJ/mol)
O=C(O)CNC(=O)NBr: 0
O=C(CBr)NC[N+](=O)[O-]: 248
O=C(C[N+](=O)[O-])NCBr: 256
O=CN(CBr)C[N+](=O)[O-]: 283

C9H9FO (±2 kJ/mol):

O[C@@H]1C[C@H]1c1ccc(F)cc1: 0
Fc1ccc([C@@H]2CCO2)cc1: 12
FC1=CCC[C@@H]1c1ccco1: 14
F/C(=C\c1ccco1)C1CC1: 86
F[C@@H]1C[C@H]1/C=C/c1ccco1: 103
F/C=C(/c1ccco1)C1CC1: 103

C18H33N5 (±1.4 kJ/mol):

CCCN(c1c[nH]nn1)[C@@H]1CC[C@H]2CCC[C@@H](CN)CC[C@@H]2C1: 0
CCCN(c1c[nH]nn1)[C@@H]1CC[C@@H]2CCC[C@@H](CN)CC[C@@H]2C1: 3
CCCN(c1c[nH]nn1)[C@@H]1CC[C@@H]2CCC[C@H](CN)CC[C@H]2C1: 15
CCCN(c1c[nH]nn1)[C@@H]1CC[C@@H]2CCC[C@H](CN)CC[C@@H]2C1: 30

C9H10O2 (±0.9 kJ/mol):

C#CC/C=C/C(=O)OCC=C: 0
C#CC/C=C\C(=O)OCC=C: 9

C13H13FO2 (±1.1 kJ/mol):

O=C(O)[C@@H]1CCC=C[C@H]1c1ccc(F)cc1: 0
O=C(O)[C@@H]1CCC=C[C@@H]1c1ccc(F)cc1: 5

C4H6BFO4 (±0.8 kJ/mol):

O=C1OC[C@@H](F)[C@H]1B(O)O: 0
O=C1OC[C@@H](F)[C@@H]1B(O)O: 2

C12H18O3 (±1 kJ/mol):

C=C[C@@H]1[C@@H]2CC[C@@H](CO)[C@H]2OC[C@H]1C=O: 0
C=C[C@@H]1[C@@H]2CC[C@H](CO)[C@@H]2OC[C@@H]1C=O: 1
C=C[C@@H]1[C@@H]2CC[C@@H](CO)[C@H]2OC[C@@H]1C=O: 7
C=C[C@@H]1[C@@H]2CC[C@@H](CO)[C@@H]2OC[C@@H]1C=O: 8

C9H12O3 (±0.9 kJ/mol):

C#CC[C@@H](C)OC(=O)C[C@H]1CO1: 0
C#CC[C@@H](C)OC(=O)C[C@@H]1CO1: 0